**Computed heats of reaction (gas phase, 298.15 K, machine-learned potential, ±0.03 eV)**

{"reaction": "COP(=O)(CC(F)F)OC + ClCl → COP(=O)(CC(F)F)OCCl + Cl", "type": "chlorination of a saturated carbon", "heat_of_reaction_ev": -1.246}
{"reaction": "COP(=O)(CC(F)F)OC + ClCl → COP(=O)(CC(F)(F)Cl)OC + Cl", "type": "chlorination of a saturated carbon", "heat_of_reaction_ev": -1.206}
{"reaction": "COP(=O)(CC(F)F)OC + O → CO + COP(=O)(O)CC(F)F", "type": "hydrolysis of the phosphate", "heat_of_reaction_ev": 0.083}
{"reaction": "COP(=O)(CC(F)F)OC + C → CC(F)F + COP(C)(=O)OC", "type": "exchange of groups with methane", "heat_of_reaction_ev": -0.070}
{"reaction": "COP(=O)(CC1CC1)OC + O → CO + COP(=O)(O)CC1CC1", "type": "hydrolysis of the phosphate", "heat_of_reaction_ev": 0.162}
{"reaction": "COP(=O)(CC1CC1)OC + ClCl → COP(=O)(CC1(Cl)CC1)OC + Cl", "type": "chlorination of a saturated carbon", "heat_of_reaction_ev": -1.245}
{"reaction": "COP(=O)(CC1CC1)OC + C → CC1CC1 + COP(C)(=O)OC", "type": "exchange of groups with methane", "heat_of_reaction_ev": 0.086}
{"reaction": "COP(=O)(CC1CC1)OC + ClCl → COP(=O)(OC)C(Cl)C1CC1 + Cl", "type": "chlorination of a saturated carbon", "heat_of_reaction_ev": -1.148}
{"reaction": "COP(=O)(CC=O)OC + [H][H] → COP(=O)(CCO)OC", "type": "hydrogenation of the C=O bond", "heat_of_reaction_ev": -0.897}
{"reaction": "COP(=O)(CC=O)OC + NO → COP(=O)(CC=NO)OC + O", "type": "oxime formation", "heat_of_reaction_ev": -0.601}
{"reaction": "COP(=O)(CC=O)OC + C → CC=O + COP(C)(=O)OC", "type": "exchange of groups with methane", "heat_of_reaction_ev": -0.004}
{"reaction": "COP(=O)(CC=O)OC + C → C=O + CCP(=O)(OC)OC", "type": "exchange of groups with methane", "heat_of_reaction_ev": 0.412}
{"reaction": "COP(=O)(CCC(=O)O)OC + O → CO + COP(=O)(O)CCC(=O)O", "type": "hydrolysis of the phosphate", "heat_of_reaction_ev": 0.042}
{"reaction": "COP(=O)(CCC(=O)O)OC + ClCl → COP(=O)(OC)C(Cl)CC(=O)O + Cl", "type": "chlorination of a saturated carbon", "heat_of_reaction_ev": -1.037}
{"reaction": "COP(=O)(CCC(=O)O)OC + CO → COC(=O)CCP(=O)(OC)OC + O", "type": "esterification with methanol", "heat_of_reaction_ev": -0.222}
{"reaction": "COP(=O)(CCC(=O)O)OC + ClCl → COP(=O)(CCC(=O)O)OCCl + Cl", "type": "chlorination of a saturated carbon", "heat_of_reaction_ev": -1.270}
{"reaction": "COP(=O)(CCCO)OC + C → CCCO + COP(C)(=O)OC", "type": "exchange of groups with methane", "heat_of_reaction_ev": 0.206}
{"reaction": "COP(=O)(CCCO)OC + C → CCCP(=O)(OC)OC + CO", "type": "exchange of groups with methane", "heat_of_reaction_ev": 0.379}
{"reaction": "COP(=O)(CCCO)OC + O → CO + COP(=O)(O)CCCO", "type": "hydrolysis of the phosphate", "heat_of_reaction_ev": 0.153}
{"reaction": "COP(=O)(CCCO)OC → COP(=O)(CCC=O)OC + [H][H]", "type": "loss of hydrogen from the alcohol", "heat_of_reaction_ev": 0.818}
{"reaction": "COP(=O)(CCF)OC + ClCl → COP(=O)(OC)C(Cl)CF + Cl", "type": "chlorination of a saturated carbon", "heat_of_reaction_ev": -1.070}
{"reaction": "COP(=O)(CCF)OC + O → CO + COP(=O)(O)CCF", "type": "hydrolysis of the phosphate", "heat_of_reaction_ev": 0.119}
{"reaction": "COP(=O)(CCF)OC + ClCl → COP(=O)(CCF)OCCl + Cl", "type": "chlorination of a saturated carbon", "heat_of_reaction_ev": -1.291}
{"reaction": "COP(=O)(CCF)OC + C → CCP(=O)(OC)OC + CF", "type": "exchange of groups with methane", "heat_of_reaction_ev": 0.225}